**Bond strengths, computed (gas phase, 298.15 K, from a machine-learned potential, ±0.6 kcal/mol)**

**NC(=O)CC(=O)OCCc1ccccc1**

{"bond": "N-H", "radicals_formed": "[NH]C(=O)CC(=O)OCCc1ccccc1 + hydrogen atom ([H])", "bond_dissociation_enthalpy_kcal_per_mol": 114.5}
{"bond": "C-H", "radicals_formed": "NC(=O)CC(=O)OCCc1c[c]ccc1 + hydrogen atom ([H])", "bond_dissociation_enthalpy_kcal_per_mol": 113.4}
{"bond": "C-H", "radicals_formed": "NC(=O)CC(=O)OCCc1[c]cccc1 + hydrogen atom ([H])", "bond_dissociation_enthalpy_kcal_per_mol": 113.0}
{"bond": "C-H", "radicals_formed": "NC(=O)CC(=O)OCCc1cc[c]cc1 + hydrogen atom ([H])", "bond_dissociation_enthalpy_kcal_per_mol": 112.7}
{"bond": "C-C", "radicals_formed": "[CH2]COC(=O)CC(N)=O + phenyl radical ([c]1ccccc1)", "bond_dissociation_enthalpy_kcal_per_mol": 105.3}
{"bond": "C-O", "radicals_formed": "NC(=O)C[C]=O + [O]CCc1ccccc1", "bond_dissociation_enthalpy_kcal_per_mol": 102.9}
{"bond": "C-N", "radicals_formed": "amino radical ([NH2]) + O=[C]CC(=O)OCCc1ccccc1", "bond_dissociation_enthalpy_kcal_per_mol": 102.8}
{"bond": "C-H", "radicals_formed": "NC(=O)CC(=O)O[CH]Cc1ccccc1 + hydrogen atom ([H])", "bond_dissociation_enthalpy_kcal_per_mol": 100.1}
{"bond": "C-H", "radicals_formed": "NC(=O)[CH]C(=O)OCCc1ccccc1 + hydrogen atom ([H])", "bond_dissociation_enthalpy_kcal_per_mol": 94.2}
{"bond": "C-O", "radicals_formed": "NC(=O)CC([O])=O + [CH2]Cc1ccccc1", "bond_dissociation_enthalpy_kcal_per_mol": 94.1}
{"bond": "C-C", "radicals_formed": "[CH2]C(N)=O + O=[C]OCCc1ccccc1", "bond_dissociation_enthalpy_kcal_per_mol": 92.1}
{"bond": "C-H", "radicals_formed": "NC(=O)CC(=O)OC[CH]c1ccccc1 + hydrogen atom ([H])", "bond_dissociation_enthalpy_kcal_per_mol": 90.4}
{"bond": "C-C", "radicals_formed": "N[C]=O + [CH2]C(=O)OCCc1ccccc1", "bond_dissociation_enthalpy_kcal_per_mol": 85.5}
{"bond": "C-C", "radicals_formed": "[CH2]OC(=O)CC(N)=O + benzyl radical ([CH2]c1ccccc1)", "bond_dissociation_enthalpy_kcal_per_mol": 79.8}

**CCc1cc(C)cc(Cl)n1**

{"bond": "C-H", "radicals_formed": "CCc1cc(C)[c]c(Cl)n1 + hydrogen atom ([H])", "bond_dissociation_enthalpy_kcal_per_mol": 114.8}
{"bond": "C-H", "radicals_formed": "CCc1[c]c(C)cc(Cl)n1 + hydrogen atom ([H])", "bond_dissociation_enthalpy_kcal_per_mol": 113.7}
{"bond": "C-C", "radicals_formed": "CCc1c[c]cc(Cl)n1 + methyl radical ([CH3])", "bond_dissociation_enthalpy_kcal_per_mol": 104.0}
{"bond": "C-H", "radicals_formed": "[CH2]Cc1cc(C)cc(Cl)n1 + hydrogen atom ([H])", "bond_dissociation_enthalpy_kcal_per_mol": 101.9}
{"bond": "C-C", "radicals_formed": "ethyl radical ([CH2]C) + Cc1c[c]nc(Cl)c1", "bond_dissociation_enthalpy_kcal_per_mol": 100.3}
{"bond": "C-Cl", "radicals_formed": "CCc1cc(C)c[c]n1 + chlorine atom ([Cl])", "bond_dissociation_enthalpy_kcal_per_mol": 93.0}
{"bond": "C-H", "radicals_formed": "[CH2]c1cc(Cl)nc(CC)c1 + hydrogen atom ([H])", "bond_dissociation_enthalpy_kcal_per_mol": 91.1}
{"bond": "C-H", "radicals_formed": "C[CH]c1cc(C)cc(Cl)n1 + hydrogen atom ([H])", "bond_dissociation_enthalpy_kcal_per_mol": 87.3}
{"bond": "C-C", "radicals_formed": "methyl radical ([CH3]) + [CH2]c1cc(C)cc(Cl)n1", "bond_dissociation_enthalpy_kcal_per_mol": 79.0}

**FC(F)(F)c1nc(Cc2ccccc2)cs1**

{"bond": "C-H", "radicals_formed": "FC(F)(F)c1nc(Cc2ccccc2)[c]s1 + hydrogen atom ([H])", "bond_dissociation_enthalpy_kcal_per_mol": 119.5}
{"bond": "C-F", "radicals_formed": "fluorine atom ([F]) + F[C](F)c1nc(Cc2ccccc2)cs1", "bond_dissociation_enthalpy_kcal_per_mol": 117.6}
{"bond": "C-H", "radicals_formed": "FC(F)(F)c1nc(Cc2cc[c]cc2)cs1 + hydrogen atom ([H])", "bond_dissociation_enthalpy_kcal_per_mol": 113.1}
{"bond": "C-H", "radicals_formed": "FC(F)(F)c1nc(Cc2[c]cccc2)cs1 + hydrogen atom ([H])", "bond_dissociation_enthalpy_kcal_per_mol": 112.9}
{"bond": "C-H", "radicals_formed": "FC(F)(F)c1nc(Cc2c[c]ccc2)cs1 + hydrogen atom ([H])", "bond_dissociation_enthalpy_kcal_per_mol": 112.8}
{"bond": "C-C", "radicals_formed": "F[C](F)F + [c]1nc(Cc2ccccc2)cs1", "bond_dissociation_enthalpy_kcal_per_mol": 105.6}
{"bond": "C-C", "radicals_formed": "FC(F)(F)c1n[c]cs1 + benzyl radical ([CH2]c1ccccc1)", "bond_dissociation_enthalpy_kcal_per_mol": 96.0}
{"bond": "C-C", "radicals_formed": "[CH2]c1csc(C(F)(F)F)n1 + phenyl radical ([c]1ccccc1)", "bond_dissociation_enthalpy_kcal_per_mol": 92.9}
{"bond": "C-H", "radicals_formed": "FC(F)(F)c1nc([CH]c2ccccc2)cs1 + hydrogen atom ([H])", "bond_dissociation_enthalpy_kcal_per_mol": 83.9}

**C#Cc1c[nH]c2cc(F)ccc12**

{"bond": "C-C", "radicals_formed": "[C]#C + Fc1ccc2[c]c[nH]c2c1", "bond_dissociation_enthalpy_kcal_per_mol": 148.3}
{"bond": "C-F", "radicals_formed": "C#Cc1c[nH]c2c[c]ccc12 + fluorine atom ([F])", "bond_dissociation_enthalpy_kcal_per_mol": 126.4}
{"bond": "C-H", "radicals_formed": "[C]#Cc1c[nH]c2cc(F)ccc12 + hydrogen atom ([H])", "bond_dissociation_enthalpy_kcal_per_mol": 125.0}
{"bond": "C-H", "radicals_formed": "C#Cc1[c][nH]c2cc(F)ccc12 + hydrogen atom ([H])", "bond_dissociation_enthalpy_kcal_per_mol": 120.4}
{"bond": "C-H", "radicals_formed": "C#Cc1c[nH]c2[c]c(F)ccc12 + hydrogen atom ([H])", "bond_dissociation_enthalpy_kcal_per_mol": 116.4}
{"bond": "C-H", "radicals_formed": "C#Cc1c[nH]c2cc(F)[c]cc12 + hydrogen atom ([H])", "bond_dissociation_enthalpy_kcal_per_mol": 115.5}
{"bond": "C-H", "radicals_formed": "C#Cc1c[nH]c2cc(F)c[c]c12 + hydrogen atom ([H])", "bond_dissociation_enthalpy_kcal_per_mol": 114.4}
{"bond": "N-H", "radicals_formed": "C#CC1=C[N]c2cc(F)ccc21 + hydrogen atom ([H])", "bond_dissociation_enthalpy_kcal_per_mol": 88.3}